Computed effects of one substituent (gas phase, 298.15 K, ±0.5 kcal/mol)

Bond dissociation enthalpy:

substituent	molecule	product	bond dissociation enthalpy (kcal/mol)
tert-butyl	COC(=O)c1ccc(C(C)(C)C)[nH]1	COC(=O)C1=CC=C(C(C)(C)C)[N]1 + [H]	97.2
carboxy	COC(=O)c1ccc(C(=O)O)[nH]1	COC(=O)C1=CC=C(C(=O)O)[N]1 + [H]	106.2
methylsulfonyl	COC(=O)c1ccc(S(C)(=O)=O)[nH]1	COC(=O)C1=CC=C(S(C)(=O)=O)[N]1 + [H]	101.8
hydroxy	COC(=O)c1ccc(O)[nH]1	COC(=O)C1=CC=C(O)[N]1 + [H]	85.9
amino	COC(=O)c1ccc(N)[nH]1	COC(=O)C1=CC=C(N)[N]1 + [H]	83.4
chloro	COC(=O)c1ccc(Cl)[nH]1	COC(=O)C1=CC=C(Cl)[N]1 + [H]	94.9
dimethylamino	COC(=O)c1ccc(N(C)C)[nH]1	COC(=O)C1=CC=C(N(C)C)[N]1 + [H]	80.9
benzyl	COC(=O)c1ccc(Cc2ccccc2)[nH]1	COC(=O)C1=CC=C(Cc2ccccc2)[N]1 + [H]	97.4
hydroxymethyl	COC(=O)c1ccc(CO)[nH]1	COC(=O)C1=CC=C(CO)[N]1 + [H]	98.7
H	COC(=O)c1ccc[nH]1	COC(=O)C1=CC=C[N]1 + [H]	100.6
phenyl	COC(=O)c1ccc(-c2ccccc2)[nH]1	COC(=O)C1=CC=C(c2ccccc2)[N]1 + [H]	93.3

Loss of hydrogen bromide:

substituent	molecule	product	reaction enthalpy (kcal/mol)
H	CCC(F)Br	CC=CF + Br	16.7
vinyl	C=CCCC(F)Br	C=CCC=CF + Br	17.8
ethyl	CCCCC(F)Br	CCCC=CF + Br	17.1
4-(trifluoromethyl)phenyl	FC(Br)CCc1ccc(C(F)(F)F)cc1	FC=CCc1ccc(C(F)(F)F)cc1 + Br	17.9
mercapto	FC(Br)CCS	FC=CCS + Br	17.3
methylsulfonyl	CS(=O)(=O)CCC(F)Br	CS(=O)(=O)CC=CF + Br	16.2

Proton affinity:

substituent	molecule	product	proton affinity (kcal/mol)
4-aminophenyl	CSC(N)Cc1ccc(N)cc1	CSC([NH3+])Cc1ccc(N)cc1	225.4
allyl	C=CCCC(N)SC	C=CCCC([NH3+])SC	220.9
methoxymethyl	COCCC(N)SC	COCCC([NH3+])SC	228.4
H	CSC(C)N	CSC(C)[NH3+]	216.5
carboxymethyl	CSC(N)CCC(=O)O	CSC([NH3+])CCC(=O)O	226.3
2-oxopropyl	CSC(N)CCC(C)=O	CSC([NH3+])CCC(C)=O	227.9